A distorted molecule: computed positions (Å), displacements from the relaxed shape (Å), forces (eV/Å, ±0.009) and work on the way back, half of force times distance (eV); atoms in the order of the SMILES, hydrogens last

FC(F)(F)c1ccc([SiH2]OC[SiH3])cc1

atom x y z dx dy dz Fx Fy Fz work
F1 -0.734 3.364 3.230 0.108 -0.075 -0.058 -3.306 0.163 4.364 0.311
C2 -0.246 3.570 2.131 -0.057 0.033 0.004 9.146 0.301 -3.774 0.263
F3 -0.833 4.301 1.289 0.171 0.124 0.014 -4.131 1.034 -1.940 0.303
F4 0.889 4.455 2.309 0.023 0.122 -0.018 -0.007 -0.997 1.091 0.071
C5 0.319 2.261 1.543 0.106 0.068 -0.051 -7.767 -0.397 4.844 0.549
C6 -0.626 1.260 1.897 -0.021 0.169 0.072 4.254 -4.350 -4.439 0.572
C7 -0.256 -0.122 1.217 -0.001 0.021 -0.076 -3.109 2.290 4.031 0.128
C8 0.834 -0.428 0.580 -0.073 -0.131 0.054 5.884 4.521 -3.178 0.597
Si9 1.469 -1.982 -0.254 0.110 -0.020 -0.075 -2.640 -0.390 4.717 0.318
O10 0.205 -2.589 -0.976 0.096 -0.014 0.070 -3.137 0.077 -4.002 0.291
C11 -0.459 -1.746 -2.245 -0.049 0.111 -0.072 2.530 -6.886 -0.481 0.427
Si12 -2.071 -2.597 -2.672 -0.051 0.078 0.027 -0.106 -1.345 -1.027 0.064
C13 1.722 0.879 0.323 0.014 0.052 0.018 -3.757 -5.543 1.524 0.157
C14 1.427 2.020 0.867 0.058 -0.048 0.033 3.109 6.165 -1.792 0.087
H15 -1.456 1.111 2.517 0.044 -0.087 0.097 -0.979 1.034 0.761 0.030
H16 -0.783 -0.999 1.504 0.114 -0.004 0.026 -1.428 -0.312 0.356 0.076
H17 2.506 -1.754 -1.078 -0.051 0.010 -0.052 2.667 0.606 -1.689 0.021
H18 1.560 -2.923 0.970 -0.055 0.024 0.088 0.672 0.393 -1.064 0.061
H19 -0.440 -0.843 -1.915 0.146 -0.036 0.000 -0.406 5.792 2.012 0.134
H20 0.297 -1.820 -3.075 -0.021 0.048 -0.084 -0.733 -0.125 0.733 0.026
H21 -1.786 -4.069 -3.075 -0.018 0.009 -0.002 -0.069 1.207 0.331 -0.006
H22 -2.726 -1.961 -3.898 -0.161 -0.020 -0.039 0.437 -0.128 0.782 0.049
H23 -2.987 -2.643 -1.538 -0.005 -0.023 0.046 -0.132 0.210 0.180 -0.002
H24 2.472 0.803 -0.308 -0.137 0.065 -0.019 3.729 -0.486 -2.719 0.245
H25 1.986 3.067 0.634 -0.011 0.137 -0.027 -0.721 -2.835 0.377 0.195

Sum of the work: 4.966 eV. Energy above the relaxed shape: 5.243 eV